Proton affinities, computed (isolated molecules, 298.15 K, ±0.6 kcal/mol)

**CS(=O)CCc1ccc([N+](=O)[O-])cc1**

ion formed,atom,proton affinity (kcal/mol)
CS(=[OH+])CCc1ccc([N+](=O)[O-])cc1,O,211.4

**CN(C)CS(=O)(=O)NCC(N)=O**

ion formed,atom,proton affinity (kcal/mol)
C[NH+](C)CS(=O)(=O)NCC(N)=O,N,233.3